**Isomers (computed, gas phase, 298.15 K)**

C13H20N4 (±0.3 kcal/mol)

isomer: enthalpy above the lowest of these (kcal/mol)
- C[C@H]1CNCC[C@@H]1Cc1nnnc2c1CCC2: 0.0
- C[C@H]1CNCC[C@H]1Cc1nnnc2c1CCC2: 2.3

C6H9NOSi (±0.19 kcal/mol)

- [SiH3][C@H]1N[C@@H]1c1ccco1: 0.0
- [SiH3][C@H]1N[C@H]1c1ccco1: 1.4

C10H13ClO3 (±0.6 kcal/mol)

- OC[C@H](O)[C@@H](O)Cc1ccc(Cl)cc1: 0.0
- C[C@H](Cc1ccco1)OC(=O)CCCl: 0.9
- CO[C@H](O)[C@@H](O)Cc1ccc(Cl)cc1: 3.6
- COC(O)(Cc1ccc(Cl)cc1)OC: 6.4
- ClCCOCOCOc1ccccc1: 20.5
- COCOCOCc1ccc(Cl)cc1: 24.6

C7H13ClN2O2 (±0.5 kcal/mol)

- CC(=O)NCC(=O)N(C)CCCl: 0.0
- CC(=O)C[C@H](N)C(=O)NCCCl: 2.3
- CO[C@H]1CN(/C=N/O)C[C@]1(C)Cl: 66.4

C7H8F2 (±0.4 kcal/mol)

- FC(F)C1C=CCC=C1: 0.0
- C=CC(=C)/C=C/C(F)F: 19.2
- C=CC=C=CCC(F)F: 30.5
- C=CCC#CCC(F)F: 33.3
- CC#C[C@H]1C[C@@H]1C(F)F: 36.3
- C=C(C)[C@H]1C=C1C(F)F: 53.4

C8H17FN2O (±0.5 kcal/mol)

- CC(C)(C)CNC(=O)[C@H](N)CF: 0.0
- CC(=O)NC[C@H](CCF)N(C)C: 17.7

C5H9BrO4S (±0.5 kcal/mol)

- CS(=O)(=O)[C@H](Br)CCC(=O)O: 0.0
- O=S(=O)(O)O[C@H]1CCC[C@@H]1Br: 4.6
- CC(=O)O[C@H](Br)CS(C)(=O)=O: 7.6

C5H8N4O3S4 (±0.3 kcal/mol)

- CO[C@H]1SC[C@H](S(=O)(=O)Nc2nnns2)S1: 0.0
- CO[C@H]1SC[C@@H](S(=O)(=O)Nc2nnns2)S1: 0.6